Heats of reaction (computed, gas phase, 298.15 K, ±2 kJ/mol)

reaction: heat of reaction (kJ/mol), Gibbs energy of reaction (kJ/mol)
- CC=[N+]=[N-] + CCC(=O)O (propionic acid) → [N-]=[N+]=CCCC(=O)O + C (methane): -13, 0
- CC(CC(=O)O)N[N+](=O)[O-] + O (water) → CC(CC=O)N[N+](=O)[O-] + OO (hydrogen peroxide): 373, 367
- Oc1cc(CCCl)[nH]n1 → C=Cc1cc(O)n[nH]1 + Cl (hydrogen chloride): 54, 9
- NNc1n[nH]c(Cl)n1 + Cl (hydrogen chloride) → NNc1nc[nH]n1 + ClCl (chlorine): 111, 109
- CC(C)CC(Cl)OO + Cl (hydrogen chloride) → CC(C)CCOO + ClCl (chlorine): 146, 141
- C=CCCCC(=O)NC + O (water) → C=CCCCC(=O)O + CN (methylamine): 25, 22
- CNCC(=O)CCl + Cl (hydrogen chloride) → CNCC(C)=O + ClCl (chlorine): 103, 100
- CCSC + N=CB(O)O → CSCC(=N)B(O)O + C (methane): -37, -27
- O=C(CO)C(O)C[N+](=O)[O-] → O=C(C=C[N+](=O)[O-])CO + O (water): 56, 6
- CC(O)Cc1ccn[nH]1 → C=CCc1ccn[nH]1 + O (water): 60, 12
- C=C(O)S + O (water) → CC(O)(O)S: -70, -23
- NS(=O)(=O)c1nnoc1Cl + Cl (hydrogen chloride) → NS(=O)(=O)c1conn1 + ClCl (chlorine): 94, 91